Bonds broken and formed (computed, gas phase, 298.15 K, bond dissociation enthalpies in kJ/mol, from a machine-learned potential, ±2 kJ/mol)

NC(=O)CNC(=O)C(N)CCl + Cl → NC(=O)CNC(=O)C(N)Cl + CCl: ΔH 37.8 kJ/mol
  broken: C-C in NC(=O)CNC(=O)C(N)CCl 323.1, Cl-H in Cl 431.1
  formed: C-Cl in NC(=O)CNC(=O)C(N)Cl 301.6, C-H in CCl 414.8

NC(=O)CNC(=O)C(N)Cl + O → NC(=O)O + CNC(=O)C(N)Cl: ΔH -11.8 kJ/mol
  broken: C-C in NC(=O)CNC(=O)C(N)Cl 343.3, O-H in O 496.4
  formed: C-O in NC(=O)O 457.1, C-H in CNC(=O)C(N)Cl 394.4